## Reaction enthalpies from bond strengths (computed, isolated molecules, 298.15 K, bond dissociation enthalpies in kcal/mol, machine-learned potential, ±0.5 kcal/mol)

Cc1ccc(F)[nH]1 + Cl → Cc1ccc(Cl)[nH]1 + F
Broken: C-F in Cc1ccc(F)[nH]1 129.0, Cl-H in Cl 103.0
Formed: C-Cl in Cc1ccc(Cl)[nH]1 101.8, F-H in F 136.3
ΔH = 232.0 - 238.1 = -6.1 kcal/mol

C=CCC[SiH2]c1ccc(C(F)(F)F)cc1 + C → C=CC + CC[SiH2]c1ccc(C(F)(F)F)cc1
Broken: C-C in C=CCC[SiH2]c1ccc(C(F)(F)F)cc1 98.3, C-H in C 104.7
Formed: C-C in C=CC 101.1, C-H in CC[SiH2]c1ccc(C(F)(F)F)cc1 98.9
ΔH = 203.0 - 200.0 = 3.0 kcal/mol